Relaxed molecules, calculated positions (Å). Atoms in the order of the SMILES, hydrogens last

C=C(C)C[C@H](C#N)[Si](C)(C)C:

C1: at (-0.188, -3.149, -1.601)
C2: at (-0.746, -1.941, -1.502)
C3: at (-1.522, -1.321, -2.626)
C4: at (-0.604, -1.120, -0.250)
C5: at (0.322, 0.104, -0.428)
C6: at (1.679, -0.313, -0.751)
N7: at (2.778, -0.629, -0.938)
Si8: at (0.385, 1.235, 1.108)
C9: at (1.590, 2.607, 0.751)
C10: at (0.938, 0.221, 2.569)
C11: at (-1.332, 1.916, 1.374)
H12: at (0.374, -3.575, -0.782)
H13: at (-0.272, -3.732, -2.507)
H14: at (-1.576, -1.989, -3.482)
H15: at (-2.540, -1.085, -2.307)
H16: at (-1.064, -0.387, -2.957)
H17: at (-1.586, -0.753, 0.059)
H18: at (-0.217, -1.743, 0.556)
H19: at (-0.040, 0.722, -1.256)
H20: at (2.583, 2.208, 0.545)
H21: at (1.669, 3.285, 1.603)
H22: at (1.277, 3.195, -0.113)
H23: at (0.216, -0.558, 2.816)
H24: at (1.898, -0.256, 2.371)
H25: at (1.054, 0.855, 3.449)
H26: at (-2.048, 1.133, 1.625)
H27: at (-1.694, 2.433, 0.485)
H28: at (-1.330, 2.635, 2.195)

Bonds of each atom but hydrogen, with their lengths:
C1: C2 1.334, H12 1.081, H13 1.081
C2: C1 1.334, C3 1.500, C4 1.504
C3: C2 1.500, H14 1.087, H15 1.093, H16 1.092
C4: C2 1.504, C5 1.545, H17 1.093, H18 1.090
C5: C4 1.545, C6 1.456, Si8 1.909, H19 1.095
C6: C5 1.456, N7 1.159
N7: C6 1.159
Si8: C5 1.909, C9 1.861, C10 1.862, C11 1.866
C9: Si8 1.861, H20 1.090, H21 1.092, H22 1.091
C10: Si8 1.862, H23 1.090, H24 1.090, H25 1.091
C11: Si8 1.866, H26 1.090, H27 1.090, H28 1.091

Angles: C1–C2–C3 122°, C1–C2–C4 121°, C3–C2–C4 117°, C2–C4–C5 113°, C4–C5–C6 111°, C4–C5–Si8 113°, C6–C5–Si8 109°, C5–C6–N7 176°, C5–Si8–C9 108°, C5–Si8–C10 109°, C5–Si8–C11 107°, C9–Si8–C10 111°, C9–Si8–C11 111°, C10–Si8–C11 111°

CCC[SiH2]C(F)(F)F:

C1: at (-2.262, -0.057, 1.251)
C2: at (-1.112, -0.386, 0.309)
C3: at (0.237, 0.085, 0.860)
Si4: at (1.704, -0.357, -0.193)
C5: at (1.554, 0.537, -1.890)
F6: at (2.637, 0.353, -2.669)
F7: at (1.406, 1.871, -1.744)
F8: at (0.492, 0.116, -2.609)
H9: at (-2.117, -0.533, 2.221)
H10: at (-3.214, -0.395, 0.847)
H11: at (-2.328, 1.019, 1.417)
H12: at (-1.080, -1.464, 0.134)
H13: at (-1.294, 0.075, -0.663)
H14: at (0.229, 1.169, 1.002)
H15: at (0.403, -0.349, 1.851)
H16: at (2.977, 0.112, 0.379)
H17: at (1.769, -1.795, -0.506)

Bonds of each atom but hydrogen, with their lengths:
C1: C2 1.523, H9 1.090, H10 1.088, H11 1.091
C2: C1 1.523, C3 1.531, H12 1.093, H13 1.091
C3: C2 1.531, Si4 1.859, H14 1.093, H15 1.095
Si4: C3 1.859, C5 1.924, H16 1.472, H17 1.473
C5: Si4 1.924, F6 1.347, F7 1.350, F8 1.350
F6: C5 1.347
F7: C5 1.350
F8: C5 1.350

Angles: C1–C2–C3 112°, C2–C3–Si4 115°, C3–Si4–C5 109°, Si4–C5–F6 113°, Si4–C5–F7 112°, Si4–C5–F8 113°, F6–C5–F7 107°, F6–C5–F8 106°, F7–C5–F8 106°